**Computed tautomers (isolated molecules, 298.15 K, machine-learned potential, ±0.02 eV)**

tautomer A,tautomer B,ΔH (A to B) (eV),ΔG (A to B) (eV)
CC(=O)c1nc(C(C)C)co1,C=C(O)c1nc(C(C)C)co1,0.315,0.357
CSCNC(=O)NCN,CSCN=C(O)NCN,0.599,0.613
CSCNC(=O)NCN,CSCNC(O)=NCN,0.635,0.656
Cc1nc(CCc2ccccn2)nnc1C(F)(F)F,C=C1N=C(CC=C2C=CC=CN2)NN=C1C(F)(F)F,1.102,1.130
Cc1nc(CCc2ccccn2)nnc1C(F)(F)F,CC1=NC(=CCc2ccccn2)NN=C1C(F)(F)F,0.426,0.441
Cc1nc(CCc2ccccn2)nnc1C(F)(F)F,CC1=C(C(F)(F)F)NNC(C=Cc2ccccn2)=N1,0.918,0.902
Cc1nc(CCc2ccccn2)nnc1C(F)(F)F,C=C1N=C(C=CC2=CCC=CN2)NN=C1C(F)(F)F,1.577,1.554
CC(=O)OC(CF)CS(C)(=O)=O,C=C(O)OC(CF)CS(C)(=O)=O,1.185,1.230
CCNC(=O)OCC(C)C,CCN=C(O)OCC(C)C,0.853,0.861
CC(C)(C)c1cocc1C(N)=O,CC(C)(C)c1cocc1C(=N)O,0.557,0.562